## Computed electron affinities of radicals (isolated molecules, 298.15 K, from a machine-learned potential, ±2 kJ/mol)

| radical | anion | electron affinity (kJ/mol) |
| --- | --- | --- |
| [NH]C(=O)c1ccc2cc(S)oc2c1 | [NH-]C(=O)c1ccc2cc(S)oc2c1 | 306 |
| NC(=O)c1ccc2cc([S])oc2c1 | NC(=O)c1ccc2cc([S-])oc2c1 | 277 |
| CC(C[NH])OS(C)(=O)=O | CC(C[NH-])OS(C)(=O)=O | 157 |
| [CH2]S(=O)(=O)OC(C)CN | [CH2-]S(=O)(=O)OC(C)CN | 241 |
| C=C(C=Cc1ccncc1)C([O])=O | C=C(C=Cc1ccncc1)C(=O)[O-] | 371 |